Bond dissociation enthalpy by substituent, calculated (isolated molecules, 298.15 K, from a machine-learned potential, ±2 kJ/mol)

| substituent | molecule | product | bond dissociation enthalpy (kJ/mol) |
| --- | --- | --- | --- |
| methoxy | COc1cc2ccc(C(C)=O)cc2o1 | COc1cc2[c]cc(C(C)=O)cc2o1 + [H] | 475.0 |
| amino | CC(=O)c1ccc2cc(N)oc2c1 | CC(=O)c1c[c]c2cc(N)oc2c1 + [H] | 475.3 |
| mercapto | CC(=O)c1ccc2cc(S)oc2c1 | CC(=O)c1c[c]c2cc(S)oc2c1 + [H] | 475.4 |
| ethynyl | C#Cc1cc2ccc(C(C)=O)cc2o1 | C#Cc1cc2[c]cc(C(C)=O)cc2o1 + [H] | 475.4 |
| hydroxymethyl | CC(=O)c1ccc2cc(CO)oc2c1 | CC(=O)c1c[c]c2cc(CO)oc2c1 + [H] | 475.4 |
| bromo | CC(=O)c1ccc2cc(Br)oc2c1 | CC(=O)c1c[c]c2cc(Br)oc2c1 + [H] | 475.8 |
| methoxycarbonyl | COC(=O)c1cc2ccc(C(C)=O)cc2o1 | COC(=O)c1cc2[c]cc(C(C)=O)cc2o1 + [H] | 475.8 |
| trifluoromethyl | CC(=O)c1ccc2cc(C(F)(F)F)oc2c1 | CC(=O)c1c[c]c2cc(C(F)(F)F)oc2c1 + [H] | 476.2 |